**Conformers, computed (gas phase, atoms numbered as in the SMILES, hydrogens last, ±0.1 kcal/mol)**

**CN(C)CC(=C=O)S(C)(=O)=O**

| conformer | shape | relative energy (kcal/mol) |
| --- | --- | --- |
| 1 | C1-N2-C4-C5 72°; N2-C4-C5-C6 -110°; C4-C5-S8-C9 -78° | 0.00 |
| 2 | C1-N2-C4-C5 66°; N2-C4-C5-C6 -75°; C4-C5-S8-C9 81° | 1.70 |

**C[C@H](N)c1snnc1S**

| conformer | shape | relative energy (kcal/mol) |
| --- | --- | --- |
| 1 | C1-C2-N3-H14 51°; C1-C2-C4-S5 96°; N7-C8-S9-H16 12° | 0.00 |
| 2 | C1-C2-N3-H14 57°; C1-C2-C4-S5 -105°; N7-C8-S9-H16 -163° | 0.96 |
| 3 | C1-C2-N3-H14 -63°; C1-C2-C4-S5 7°; N7-C8-S9-H16 153° | 1.07 |
| 4 | C1-C2-N3-H14 -177°; C1-C2-C4-S5 102°; N7-C8-S9-H16 12° | 1.42 |
| 5 | C1-C2-N3-H14 179°; C1-C2-C4-S5 -117°; N7-C8-S9-H16 -14° | 1.75 |

**O=C(NCO)c1cccc([N+](=O)[O-])c1**

| conformer | shape | relative energy (kcal/mol) |
| --- | --- | --- |
| 1 | O1-C2-N3-C4 -5°; C2-N3-C4-O5 -65°; N3-C4-O5-H18 69°; O1-C2-C6-C7 18°; C9-C10-N11-O12 178° | 0.00 |
| 2 | O1-C2-N3-C4 5°; C2-N3-C4-O5 65°; N3-C4-O5-H18 -69°; O1-C2-C6-C7 162°; C9-C10-N11-O12 -1° | 0.77 |
| 3 | O1-C2-N3-C4 5°; C2-N3-C4-O5 66°; N3-C4-O5-H18 -70°; O1-C2-C6-C7 -160°; C9-C10-N11-O12 -179° | 1.45 |

**O=[N+]([O-])CCCCCC(F)(F)F**

| conformer | shape | relative energy (kcal/mol) |
| --- | --- | --- |
| 1 | O1-N2-C4-C5 -60°; N2-C4-C5-C6 -60°; C4-C5-C6-C7 -179°; C5-C6-C7-C8 -180°; C6-C7-C8-C9 -180° | 0.00 |
| 2 | O1-N2-C4-C5 105°; N2-C4-C5-C6 -57°; C4-C5-C6-C7 -61°; C5-C6-C7-C8 -177°; C6-C7-C8-C9 177° | 0.16 |
| 3 | O1-N2-C4-C5 -126°; N2-C4-C5-C6 62°; C4-C5-C6-C7 178°; C5-C6-C7-C8 66°; C6-C7-C8-C9 177° | 0.55 |
| 4 | O1-N2-C4-C5 74°; N2-C4-C5-C6 -179°; C4-C5-C6-C7 -180°; C5-C6-C7-C8 180°; C6-C7-C8-C9 178° | 0.82 |
| 5 | O1-N2-C4-C5 -110°; N2-C4-C5-C6 58°; C4-C5-C6-C7 57°; C5-C6-C7-C8 60°; C6-C7-C8-C9 178° | 0.89 |

**CO[C@]1(NCC(=O)O)CCSCC[C@H](CN)C1**

| conformer | shape | relative energy (kcal/mol) |
| --- | --- | --- |
| 1 | C1-O2-C3-N4 -61°; O2-C3-N4-C5 -73°; C3-N4-C5-C6 -177°; N4-C5-C6-O7 22°; C5-C6-O8-H24 -176°; hydrogen bond N4-H···N16 2.07 Å | 0.00 |
| 2 | C1-O2-C3-N4 60°; O2-C3-N4-C5 53°; C3-N4-C5-C6 152°; N4-C5-C6-O7 -18°; C5-C6-O8-H24 177° | 2.01 |
| 3 | C1-O2-C3-N4 59°; O2-C3-N4-C5 55°; C3-N4-C5-C6 171°; N4-C5-C6-O7 141°; C5-C6-O8-H24 -178° | 3.68 |
| 4 | C1-O2-C3-N4 171°; O2-C3-N4-C5 -59°; C3-N4-C5-C6 168°; N4-C5-C6-O7 151°; C5-C6-O8-H24 -178° | 4.36 |
| 5 | C1-O2-C3-N4 57°; O2-C3-N4-C5 58°; C3-N4-C5-C6 157°; N4-C5-C6-O7 -17°; C5-C6-O8-H24 177° | 4.64 |

**CO[C@]1(NCC(=O)O)CCSCC[C@@H](CN)C1**

| conformer | shape | relative energy (kcal/mol) |
| --- | --- | --- |
| 1 | C1-O2-C3-N4 -46°; O2-C3-N4-C5 -61°; C3-N4-C5-C6 -96°; N4-C5-C6-O7 -13°; C5-C6-O8-H24 177° | 0.00 |
| 2 | C1-O2-C3-N4 -74°; O2-C3-N4-C5 -56°; C3-N4-C5-C6 65°; N4-C5-C6-O7 -131°; C5-C6-O8-H24 178° | 1.36 |
| 3 | C1-O2-C3-N4 59°; O2-C3-N4-C5 60°; C3-N4-C5-C6 166°; N4-C5-C6-O7 -20°; C5-C6-O8-H24 177° | 1.63 |
| 4 | C1-O2-C3-N4 -65°; O2-C3-N4-C5 -60°; C3-N4-C5-C6 57°; N4-C5-C6-O7 -120°; C5-C6-O8-H24 180° | 1.81 |
| 5 | C1-O2-C3-N4 -59°; O2-C3-N4-C5 -63°; C3-N4-C5-C6 -88°; N4-C5-C6-O7 -11°; C5-C6-O8-H24 177°; hydrogen bond N4-H···N16 1.93 Å | 2.12 |